A relaxed molecule: computed positions (Å); atoms in the order of the SMILES, hydrogens last

Positions:
C1 -2.744 5.130 0.164
C2 -2.046 3.818 0.385
C3 -1.814 3.328 1.665
C4 -1.169 2.107 1.860
C5 -0.741 1.348 0.777
C6 -0.039 0.017 0.975
C7 1.364 0.071 0.440
C8 1.845 -0.758 -0.486
C9 1.052 -1.869 -1.104
C10 1.742 -3.181 -0.908
C11 2.711 -3.615 -0.063
C12 2.907 -5.006 -0.353
C13 2.040 -5.306 -1.348
O14 1.321 -4.206 -1.704
C15 -0.355 -1.928 -0.571
C16 -0.830 -1.100 0.358
C17 -0.970 1.839 -0.510
C18 -1.611 3.053 -0.701
H19 -2.117 5.816 -0.406
H20 -3.669 4.991 -0.395
H21 -2.992 5.606 1.112
H22 -2.140 3.902 2.523
H23 -1.000 1.745 2.866
H24 0.013 -0.152 2.056
H25 1.996 0.859 0.832
H26 2.868 -0.647 -0.825
H27 1.004 -1.706 -2.187
H28 3.215 -3.018 0.676
H29 3.598 -5.683 0.115
H30 1.822 -6.205 -1.892
H31 -0.988 -2.710 -0.975
H32 -1.853 -1.208 0.696
H33 -0.642 1.259 -1.364
H34 -1.779 3.416 -1.707

Bonds of each atom but hydrogen, with their lengths:
C1: C2 1.502, H19 1.090, H20 1.090, H21 1.089
C2: C1 1.502, C3 1.390, C18 1.398
C3: C2 1.390, C4 1.395, H22 1.083
C4: C3 1.395, C5 1.390, H23 1.082
C5: C4 1.390, C6 1.518, C17 1.396
C6: C5 1.518, C7 1.503, C16 1.501, H24 1.095
C7: C6 1.503, C8 1.333, H25 1.084
C8: C7 1.333, C9 1.498, H26 1.083
C9: C8 1.498, C10 1.495, C15 1.506, H27 1.096
C10: C9 1.495, C11 1.357, O14 1.364
C11: C10 1.357, C12 1.434, H28 1.075
C12: C11 1.434, C13 1.353, H29 1.075
C13: C12 1.353, O14 1.362, H30 1.073
O14: C10 1.364, C13 1.362
C15: C9 1.506, C16 1.332, H31 1.084
C16: C6 1.501, C15 1.332, H32 1.083
C17: C5 1.396, C18 1.386, H33 1.083
C18: C2 1.398, C17 1.386, H34 1.083

Double bonds: C7=C8, C15=C16
Aromatic bonds: C2:C3, C2:C18, C3:C4, C4:C5, C5:C17, C10:C11, C10:O14, C11:C12, C12:C13, C13:O14, C17:C18

C9 [C@@H]: H27, C10, C15 clockwise seen from C8

SMILES: Cc1ccc([C@@H]2C=C[C@@H](c3ccco3)C=C2)cc1